## Calculated electron affinities of radicals (gas phase, 298.15 K, ±2 kJ/mol)

radical	anion	electron affinity (kJ/mol)
C=CCC(=N[O])C(N)=O	C=CCC(=N[O-])C(N)=O	235.6
C=CCC(=NO)C([NH])=O	C=CCC(=NO)C([NH-])=O	299.9
[O]C(c1ncon1)c1cccc2nn[nH]c12	[O-]C(c1ncon1)c1cccc2nn[nH]c12	332.1
OC(c1ncon1)c1cccc2c1[N]N=N2	OC(c1ncon1)c1cccc2nn[n-]c12	366.0